Computed geometry of CN(C)c1nc(C(C)(C)C)cs1, C9H16N2S (isolated molecules, Å, at the energy minimum)

28
CN(C)c1nc(C(C)(C)C)cs1 C9H16N2S
H -0.9847 -1.9968 -1.2689
C -1.5703 2.4498 2.7682
S 0.0107 2.5488 0.2288
C 0.4427 0.2275 -0.7142
C 1.8157 -0.5370 -2.6552
H -1.9871 -0.8097 2.0428
C 0.7638 1.5285 -0.9420
C -0.7163 1.1294 0.9399
H 2.7091 -0.0340 -2.2837
H 1.3937 1.9455 -1.7071
C 0.9063 -0.9670 -1.5096
H -0.9911 -0.2477 3.3919
H 2.5579 -1.4247 -0.1765
H 1.9843 -2.8025 -1.1273
N -1.5835 1.2285 1.9940
H -0.0060 -2.5774 -2.6273
C 1.6697 -1.9131 -0.5791
C -1.8319 0.0076 2.7384
H -1.6502 3.3113 2.1072
H -2.4334 2.4526 3.4295
H 1.2982 0.1355 -3.3402
H 2.1337 -1.4131 -3.2206
H -0.6614 2.5536 3.3714
H 1.0394 -2.2193 0.2538
C -0.3190 -1.6908 -2.0738
H -2.7242 0.1481 3.3439
H -0.8745 -1.0403 -2.7501
N -0.3915 0.0065 0.3658

Rotational constants (GHz): 1.524, 0.524, 0.429